Distorted molecules, calculated positions (Å), displacements from the relaxed shape (Å), forces (eV/Å, ±0.009) and work on the way back, half of force times distance (eV). Atoms in the order of the SMILES, hydrogens last

**Clc1ccc(/C=C/c2cccs2)cc1**

Cl1: at (-2.947, -5.143, -0.388); moved by (-0.004, -0.003, 0.017); force (-0.061, -0.042, 0.046); work (-0.001)
C2: at (-2.001, -3.708, -0.369); moved by (-0.010, -0.013, 0.014); force (-0.386, 0.717, 0.792); work (-0.003)
C3: at (-1.005, -3.505, -1.267); moved by (-0.033, 0.025, 0.040); force (1.289, -2.365, -2.518); work (0.101)
C4: at (-0.240, -2.365, -1.242); moved by (-0.024, 0.000, 0.035); force (1.770, 0.958, -1.447); work (0.047)
C5: at (-0.461, -1.354, -0.312); moved by (0.001, 0.003, 0.029); force (0.013, -0.523, -0.398); work (0.007)
C6: at (0.361, -0.178, -0.375); moved by (-0.001, -0.027, -0.005); force (0.143, 1.379, 0.758); work (0.021)
C7: at (0.203, 0.941, 0.375); moved by (0.018, -0.011, -0.003); force (-0.560, -0.787, -0.167); work (0.000)
C8: at (0.986, 2.130, 0.319); moved by (-0.026, -0.009, -0.014); force (0.879, 1.450, 0.229); work (0.020)
C9: at (0.833, 3.301, 1.079); moved by (-0.007, 0.021, -0.003); force (-0.361, -1.160, -0.220); work (0.011)
C10: at (1.828, 4.282, 0.839); moved by (0.014, 0.006, 0.023); force (0.102, -1.218, -0.863); work (0.013)
C11: at (2.743, 3.875, -0.102); moved by (0.029, -0.005, 0.029); force (-1.446, -1.241, 0.318); work (0.013)
S12: at (2.379, 2.270, -0.722); moved by (-0.004, -0.029, -0.019); force (-0.079, 1.019, 0.716); work (0.021)
C13: at (-1.487, -1.565, 0.608); moved by (0.008, -0.007, 0.024); force (0.116, 1.175, 0.651); work (-0.004)
C14: at (-2.236, -2.697, 0.576); moved by (0.023, 0.017, 0.010); force (-1.437, -1.753, 0.394); work (0.029)
H15: at (-0.749, -4.321, -2.034); moved by (0.025, -0.019, 0.003); force (-0.553, 1.361, 1.238); work (0.018)
H16: at (0.589, -2.200, -2.027); moved by (0.009, 0.033, -0.029); force (-1.437, -0.443, 1.364); work (0.034)
H17: at (1.176, -0.164, -1.071); moved by (-0.006, 0.004, 0.010); force (0.290, -0.272, -0.438); work (0.004)
H18: at (-0.610, 0.978, 1.080); moved by (0.025, -0.026, -0.005); force (-0.200, 0.049, 0.206); work (0.004)
H19: at (0.014, 3.394, 1.798); moved by (-0.023, 0.006, 0.003); force (0.391, 0.051, -0.303); work (0.005)
H20: at (1.842, 5.225, 1.310); moved by (-0.004, -0.014, 0.009); force (0.110, 0.823, 0.412); work (0.004)
H21: at (3.550, 4.409, -0.499); moved by (-0.001, -0.021, 0.026); force (0.983, 0.608, -0.439); work (0.013)
H22: at (-1.703, -0.813, 1.369); moved by (0.005, -0.003, 0.036); force (0.059, -0.256, -0.224); work (0.004)
H23: at (-3.045, -2.914, 1.282); moved by (0.007, -0.050, 0.000); force (0.373, 0.470, -0.109); work (0.010)

Sum of the work: 0.369 eV. Energy above the relaxed shape: 0.380 eV

**C[S@@](=O)CC(=N)O**

C1: at (1.268, 1.292, -0.287); moved by (0.000, 0.000, 0.000); force (-0.055, 0.007, -0.003); work (0.000)
S2: at (0.488, 0.855, 1.266); moved by (0.000, 0.000, 0.000); force (0.184, -0.055, 0.161); work (0.000)
O3: at (-0.836, 1.555, 1.295); moved by (0.000, 0.000, 0.000); force (-0.173, -0.006, -0.083); work (0.000)
C4: at (0.092, -0.866, 0.867); moved by (0.000, 0.000, 0.000); force (-0.128, 0.960, 1.324); work (0.000)
C5: at (-0.743, -0.998, -0.377); moved by (0.000, 0.000, 0.000); force (-0.320, 3.971, 5.480); work (0.000)
N6: at (-0.205, -1.842, -1.039); moved by (0.204, -0.007, 0.228); force (-2.914, -3.568, -8.839); work (1.292)
O7: at (-1.830, -0.209, -0.451); moved by (0.000, 0.000, 0.000); force (0.033, -0.833, -1.045); work (0.000)
H8: at (0.575, 1.115, -1.108); moved by (0.000, 0.000, 0.000); force (0.018, 0.014, 0.000); work (0.000)
H9: at (2.171, 0.698, -0.405); moved by (0.000, 0.000, 0.000); force (0.014, -0.010, -0.002); work (0.000)
H10: at (1.516, 2.348, -0.220); moved by (0.000, 0.000, 0.000); force (0.002, -0.014, -0.009); work (0.000)
H11: at (-0.460, -1.216, 1.738); moved by (0.000, 0.000, 0.000); force (0.041, 0.017, 0.111); work (0.000)
H12: at (1.014, -1.432, 0.759); moved by (0.000, 0.000, 0.000); force (-0.051, 0.094, 0.040); work (0.000)
H13: at (-1.088, -1.815, -2.026); moved by (0.000, 0.000, 0.000); force (3.163, -0.638, 2.747); work (0.000)
H14: at (-1.756, 0.510, 0.214); moved by (0.000, 0.000, 0.000); force (0.189, 0.059, 0.118); work (0.000)

Sum of the work: 1.292 eV. Energy above the relaxed shape: 1.677 eV

**N#CC/C=N/COC(F)(F)F**

N1: at (-3.936, 1.344, -1.200); moved by (0.000, -0.005, 0.054); force (-0.009, -0.022, -0.111); work (0.003)
C2: at (-3.072, 0.639, -1.504); moved by (-0.023, -0.010, -0.007); force (0.917, -0.690, 0.013); work (0.007)
C3: at (-1.888, -0.262, -1.793); moved by (0.020, -0.042, -0.007); force (-0.943, 2.793, 0.149); work (0.069)
C4: at (-0.826, -0.037, -0.758); moved by (-0.019, -0.002, 0.019); force (0.424, -0.459, -0.422); work (0.008)
N5: at (-0.314, -1.065, -0.220); moved by (0.008, -0.012, -0.017); force (0.309, 0.124, 0.188); work (0.001)
C6: at (0.770, -0.930, 0.706); moved by (0.030, -0.018, -0.030); force (-1.973, 0.748, 1.550); work (0.060)
O7: at (1.111, 0.468, 0.936); moved by (-0.020, 0.004, 0.028); force (0.012, -0.585, -0.311); work (0.006)
C8: at (2.260, 0.647, 1.582); moved by (-0.023, 0.000, 0.017); force (0.843, -0.413, -0.704); work (0.016)
F9: at (2.473, 1.933, 1.683); moved by (-0.018, -0.010, -0.009); force (0.084, 0.404, 0.319); work (0.004)
F10: at (2.280, 0.087, 2.795); moved by (0.011, -0.009, 0.012); force (0.015, 0.109, -0.202); work (0.002)
F11: at (3.319, 0.118, 0.888); moved by (-0.007, 0.002, -0.028); force (-0.692, 0.192, 0.587); work (0.006)
H12: at (-2.217, -1.253, -1.756); moved by (0.006, 0.008, 0.034); force (-0.353, -1.557, -0.191); work (0.011)
H13: at (-1.544, 0.042, -2.791); moved by (-0.009, 0.010, -0.011); force (0.085, -0.368, 0.261); work (0.004)
H14: at (-0.463, 0.970, -0.598); moved by (-0.001, -0.009, -0.010); force (-0.070, 0.155, 0.145); work (0.001)
H15: at (1.602, -1.484, 0.369); moved by (0.008, 0.001, -0.009); force (1.009, -0.455, -0.446); work (-0.006)
H16: at (0.415, -1.310, 1.694); moved by (0.007, -0.004, 0.000); force (0.341, 0.024, -0.826); work (-0.001)

Sum of the work: 0.188 eV. Energy above the relaxed shape: 0.190 eV

**C=CCO[C@@H](C=C)CC(C)=O**

C1: at (1.167, 3.473, -0.914); moved by (0.049, -0.008, -0.018); force (-2.938, -1.303, 4.282); work (0.105)
C2: at (1.326, 2.160, -0.795); moved by (-0.028, -0.020, -0.055); force (-1.472, 1.605, 2.018); work (0.051)
C3: at (0.737, 1.445, 0.382); moved by (-0.097, 0.056, -0.029); force (4.228, -3.147, -1.687); work (0.269)
O4: at (0.078, 0.292, -0.085); moved by (-0.017, 0.003, 0.020); force (-0.500, 0.059, -0.672); work (0.002)
C5: at (-0.456, -0.512, 0.904); moved by (0.014, 0.003, -0.010); force (-0.168, -1.166, 2.614); work (0.016)
C6: at (-1.788, 0.019, 1.459); moved by (-0.023, -0.019, 0.019); force (0.871, 0.922, -1.371); work (0.032)
C7: at (-2.412, 1.070, 0.917); moved by (0.020, 0.025, 0.035); force (2.291, -0.214, -2.128); work (0.017)
C8: at (-0.664, -1.925, 0.274); moved by (0.008, -0.030, -0.027); force (0.858, 0.513, 3.623); work (0.053)
C9: at (0.650, -2.454, -0.130); moved by (-0.028, 0.005, -0.021); force (2.426, 0.256, 3.270); work (0.068)
C10: at (0.908, -2.735, -1.498); moved by (0.020, 0.000, 0.071); force (-3.462, -0.891, -3.650); work (0.164)
O11: at (1.576, -2.528, 0.716); moved by (0.038, 0.120, -0.007); force (-1.930, -0.042, -1.521); work (0.034)
H12: at (0.510, 3.999, -0.152); moved by (-0.002, -0.028, 0.033); force (0.939, -0.569, -1.067); work (0.011)
H13: at (1.434, 3.992, -1.708); moved by (-0.094, -0.043, 0.020); force (1.649, 2.348, -3.371); work (0.162)
H14: at (1.938, 1.684, -1.464); moved by (-0.018, 0.044, -0.004); force (1.135, -1.579, -1.457); work (0.042)
H15: at (0.227, 2.014, 1.028); moved by (0.024, 0.000, -0.020); force (-2.529, 2.353, 1.876); work (0.049)
H16: at (1.583, 1.044, 1.003); moved by (-0.078, 0.042, -0.015); force (-0.236, 0.338, -0.297); work (-0.019)
H17: at (0.269, -0.654, 1.806); moved by (0.021, -0.037, 0.070); force (-0.862, 0.375, -1.472); work (0.068)
H18: at (-2.222, -0.427, 2.319); moved by (-0.063, 0.030, -0.002); force (-0.135, -0.625, 0.598); work (0.006)
H19: at (-2.071, 1.641, 0.012); moved by (-0.022, 0.099, 0.011); force (0.144, -0.938, 0.991); work (0.043)
H20: at (-3.329, 1.390, 1.213); moved by (0.042, 0.003, -0.079); force (-2.479, 0.728, 1.333); work (0.104)
H21: at (-1.324, -1.747, -0.453); moved by (0.024, 0.063, 0.095); force (-2.241, 0.344, -3.421); work (0.179)
H22: at (-1.204, -2.598, 0.968); moved by (-0.089, -0.035, -0.073); force (0.616, 0.313, 0.025); work (0.034)
H23: at (1.867, -3.000, -1.711); moved by (-0.017, 0.131, 0.030); force (2.636, -1.342, -0.154); work (0.113)
H24: at (0.772, -1.866, -2.141); moved by (0.024, -0.062, -0.021); force (-0.387, 0.550, 0.341); work (0.025)
H25: at (0.130, -3.467, -2.007); moved by (-0.005, -0.029, -0.082); force (1.546, 1.109, 1.296); work (0.073)

Sum of the work: 1.699 eV. Energy above the relaxed shape: 1.680 eV

**CC(=O)C[C@@H]1CC[C@@H](CCl)C1=O**

C1: at (-1.843, 2.930, -1.546); moved by (0.117, 0.069, -0.190); force (-4.638, -3.553, 10.704); work (1.411)
C2: at (-1.376, 1.564, -0.892); moved by (-0.087, -0.062, -0.077); force (2.030, -1.978, 1.975); work (0.103)
O3: at (-1.917, 0.704, -0.111); moved by (-0.020, -0.090, 0.065); force (1.139, 3.749, -3.326); work (0.288)
C4: at (0.209, 1.501, -1.166); moved by (0.014, 0.008, -0.078); force (-2.632, -2.876, 9.306); work (0.393)
C5: at (0.783, 0.137, -0.532); moved by (-0.006, -0.074, 0.007); force (-1.749, 2.286, -0.560); work (0.081)
C6: at (0.231, -1.208, -1.086); moved by (-0.071, -0.096, 0.050); force (14.699, 3.524, -3.031); work (0.767)
C7: at (0.689, -2.109, -0.129); moved by (0.139, 0.028, -0.111); force (-4.007, -6.450, 3.998); work (0.591)
C8: at (0.293, -1.580, 1.208); moved by (0.087, -0.194, -0.059); force (-0.891, 5.139, 2.283); work (0.605)
C9: at (0.940, -1.829, 2.570); moved by (0.103, 0.032, 0.015); force (-1.881, 2.100, 0.030); work (0.063)
Cl10: at (2.634, -1.789, 2.593); moved by (0.008, 0.103, 0.146); force (2.021, -0.300, -0.225); work (0.024)
C11: at (0.517, 0.031, 0.982); moved by (-0.030, -0.035, 0.027); force (1.068, 2.014, 0.587); work (0.043)
O12: at (0.662, 1.005, 1.778); moved by (0.030, 0.051, 0.012); force (-0.807, -3.681, -2.122); work (0.119)
H13: at (-1.692, 2.837, -2.474); moved by (0.089, -0.112, -0.047); force (1.212, 0.465, -7.016); work (-0.193)
H14: at (-1.451, 3.584, -0.792); moved by (0.078, -0.157, 0.088); force (0.896, 1.075, -0.826); work (0.086)
H15: at (-2.904, 2.805, -1.120); moved by (0.121, -0.016, 0.035); force (0.670, 0.950, -1.799); work (-0.001)
H16: at (0.298, 1.594, -2.102); moved by (-0.065, 0.011, 0.062); force (1.392, 0.807, -7.225); work (0.265)
H17: at (0.591, 2.339, -0.549); moved by (-0.092, -0.017, 0.079); force (0.025, -0.331, -0.660); work (0.024)
H18: at (1.854, 0.254, -0.635); moved by (-0.026, -0.006, 0.005); force (0.427, -0.590, -0.023); work (0.004)
H19: at (-0.642, -1.190, -1.265); moved by (0.121, -0.138, 0.089); force (-11.535, 0.122, -2.219); work (0.805)
H20: at (0.898, -1.386, -2.073); moved by (0.072, -0.017, -0.019); force (-1.988, 0.262, 1.633); work (0.089)
H21: at (-0.038, -3.077, -0.214); moved by (0.003, -0.035, -0.071); force (2.120, 1.459, 0.000); work (0.022)
H22: at (1.649, -2.442, 0.052); moved by (0.045, -0.020, 0.052); force (2.417, -0.412, -1.087); work (-0.030)
H23: at (-0.795, -1.583, 1.392); moved by (0.084, -0.189, -0.021); force (0.221, -0.366, -0.169); work (-0.046)
H24: at (0.622, -1.057, 3.352); moved by (0.026, 0.122, -0.012); force (0.039, -0.829, -1.498); work (0.041)
H25: at (0.536, -2.721, 2.865); moved by (0.010, 0.149, 0.054); force (-0.248, -2.589, 1.270); work (0.160)

Sum of the work: 5.713 eV. Energy above the relaxed shape: 5.547 eV